Bond dissociation enthalpies, computed (isolated molecules, 298.15 K, from a machine-learned potential, ±2 kJ/mol)

COC=CC(=O)OCc1ccccc1

| bond | radicals formed | bond dissociation enthalpy (kJ/mol) |
| --- | --- | --- |
| C-H | COC=[C]C(=O)OCc1ccccc1 + hydrogen atom, [H] | 477.2 |
| C-H | COC=CC(=O)OCc1[c]cccc1 + hydrogen atom, [H] | 473.7 |
| C-H | COC=CC(=O)OCc1cc[c]cc1 + hydrogen atom, [H] | 471.4 |
| C-H | COC=CC(=O)OCc1c[c]ccc1 + hydrogen atom, [H] | 471.2 |
| C-H | CO[C]=CC(=O)OCc1ccccc1 + hydrogen atom, [H] | 469.2 |
| C-C | [CH]=COC + O=[C]OCc1ccccc1 | 455.3 |
| C-O | methoxy radical, C[O] + [CH]=CC(=O)OCc1ccccc1 | 438.6 |
| C-C | [CH2]OC(=O)C=COC + phenyl radical, [c]1ccccc1 | 423.5 |
| C-H | [CH2]OC=CC(=O)OCc1ccccc1 + hydrogen atom, [H] | 415.7 |
| C-O | COC=C[C]=O + [O]Cc1ccccc1 | 412.0 |
| C-H | COC=CC(=O)O[CH]c1ccccc1 + hydrogen atom, [H] | 365.4 |
| C-O | COC=CC([O])=O + benzyl radical, [CH2]c1ccccc1 | 319.4 |
| C-O | methyl radical, [CH3] + [O]C=CC(=O)OCc1ccccc1 | 278.0 |

COCC=CC(=O)OCC(=O)OC

| bond | radicals formed | bond dissociation enthalpy (kJ/mol) |
| --- | --- | --- |
| C-H | COCC=[C]C(=O)OCC(=O)OC + hydrogen atom, [H] | 474.1 |
| C-H | COC[C]=CC(=O)OCC(=O)OC + hydrogen atom, [H] | 461.3 |
| C-C | [CH]=CCOC + COC(=O)CO[C]=O | 449.9 |
| C-O | COCC=C[C]=O + COC(=O)C[O] | 420.7 |
| C-O | COCC=CC(=O)OC[C]=O + methoxy radical, C[O] | 418.6 |
| C-H | [CH2]OC(=O)COC(=O)C=CCOC + hydrogen atom, [H] | 417.5 |
| C-C | [CH2]OC + [CH]=CC(=O)OCC(=O)OC | 414.6 |
| C-H | [CH2]OCC=CC(=O)OCC(=O)OC + hydrogen atom, [H] | 402.1 |
| C-H | COCC=CC(=O)O[CH]C(=O)OC + hydrogen atom, [H] | 384.2 |
| C-C | [CH2]OC(=O)C=CCOC + CO[C]=O | 374.9 |
| C-O | COCC=CC(=O)OCC([O])=O + methyl radical, [CH3] | 370.8 |
| C-O | methyl radical, [CH3] + COC(=O)COC(=O)C=CC[O] | 350.0 |
| C-O | COCC=CC([O])=O + [CH2]C(=O)OC | 343.9 |
| C-H | CO[CH]C=CC(=O)OCC(=O)OC + hydrogen atom, [H] | 321.5 |
| C-O | methoxy radical, C[O] + [CH2]C=CC(=O)OCC(=O)OC | 285.3 |

COCC=CC(=O)OCOC

| bond | radicals formed | bond dissociation enthalpy (kJ/mol) |
| --- | --- | --- |
| C-H | COCC=[C]C(=O)OCOC + hydrogen atom, [H] | 474.1 |
| C-H | COC[C]=CC(=O)OCOC + hydrogen atom, [H] | 464.9 |
| C-C | [CH]=CCOC + COCO[C]=O | 440.0 |
| C-C | [CH2]OC + [CH]=CC(=O)OCOC | 414.9 |
| C-H | [CH2]OCOC(=O)C=CCOC + hydrogen atom, [H] | 410.4 |
| C-H | CO[CH]OC(=O)C=CCOC + hydrogen atom, [H] | 409.0 |
| C-H | [CH2]OCC=CC(=O)OCOC + hydrogen atom, [H] | 404.8 |
| C-O | COCC=C[C]=O + COC[O] | 401.1 |
| C-O | COCC=CC([O])=O + [CH2]OC | 372.8 |
| C-O | [CH2]OC(=O)C=CCOC + methoxy radical, C[O] | 368.1 |
| C-O | methyl radical, [CH3] + COCOC(=O)C=CC[O] | 352.9 |
| C-O | COCC=CC(=O)OC[O] + methyl radical, [CH3] | 344.6 |
| C-H | CO[CH]C=CC(=O)OCOC + hydrogen atom, [H] | 324.6 |
| C-O | methoxy radical, C[O] + [CH2]C=CC(=O)OCOC | 286.4 |

COCCOC(=O)C=CF

| bond | radicals formed | bond dissociation enthalpy (kJ/mol) |
| --- | --- | --- |
| C-F | [CH]=CC(=O)OCCOC + fluorine atom, [F] | 525.4 |
| C-H | COCCOC(=O)[C]=CF + hydrogen atom, [H] | 484.8 |
| C-H | COCCOC(=O)C=[C]F + hydrogen atom, [H] | 479.2 |
| C-C | COCCO[C]=O + [CH]=CF | 453.5 |
| C-O | COCC[O] + O=[C]C=CF | 415.0 |
| C-H | COC[CH]OC(=O)C=CF + hydrogen atom, [H] | 412.3 |
| C-H | [CH2]OCCOC(=O)C=CF + hydrogen atom, [H] | 403.7 |
| C-H | CO[CH]COC(=O)C=CF + hydrogen atom, [H] | 392.1 |
| C-O | [CH2]COC + [O]C(=O)C=CF | 379.1 |
| C-O | methoxy radical, C[O] + [CH2]COC(=O)C=CF | 359.3 |
| C-C | [CH2]OC + [CH2]OC(=O)C=CF | 358.4 |
| C-O | methyl radical, [CH3] + [O]CCOC(=O)C=CF | 352.0 |